Heats of reaction (calculated, gas phase, 298.15 K, ±3 kJ/mol)

reaction: type | ΔH (kJ/mol) | Gibbs energy of reaction (kJ/mol)
O=C(O)N(C[N+](=O)[O-])C[N+](=O)[O-] + water, O ⇌ O=CN(C[N+](=O)[O-])C[N+](=O)[O-] + hydrogen peroxide, OO: reverse of the oxidation of the C(=O)-H group with hydrogen peroxide | 349.5 | 343.7
Cc1cccc(S)c1 + fluoroform, FC(F)F ⇌ FC(F)(F)c1cccc(S)c1 + methane, C: reverse of the exchange of groups with methane | -20.3 | -9.6
CN(C)C1COC(C2(Cl)CC2)C1 + hydrogen chloride, Cl ⇌ CN(C)C1COC(C2CC2)C1 + chlorine, ClCl: reverse of the chlorination of a saturated carbon | 128.5 | 126.1